Reaction enthalpies from bond strengths, computed (gas phase, 298.15 K, bond dissociation enthalpies in kJ/mol, machine-learned potential, ±2 kJ/mol):

C=CC=CC(=O)C(F)F + chlorine (ClCl) -> C=CC=C(Cl)C(=O)C(F)F + hydrogen chloride (Cl)
Broken: C-H in C=CC=CC(=O)C(F)F 473.2, Cl-Cl in chlorine (ClCl) 242.0
Formed: C-Cl in C=CC=C(Cl)C(=O)C(F)F 395.6, H-Cl in hydrogen chloride (Cl) 431.1
ΔH = 715.2 - 826.7 = -111.5 kJ/mol